A distorted molecule: calculated positions (Å), displacements from the relaxed shape (Å), forces (kcal/mol/Å, ±0.2) and work on the way back, half of force times distance (kcal/mol); atoms in the order of the SMILES, hydrogens last

## CC(C)(C)/N=C/C=C\C(F)F

atom x y z dx dy dz Fx Fy Fz work
C1 -1.726 -1.416 -0.254 0.000 0.000 0.000 0.4 0.6 -0.1 0.0
C2 -1.591 -0.027 0.365 0.000 0.000 0.000 0.5 0.2 -0.5 0.0
C3 -1.205 -0.128 1.838 0.000 0.000 0.000 0.2 -0.8 0.5 0.0
C4 -2.908 0.726 0.232 0.000 0.000 0.000 -0.4 -0.5 -0.4 0.0
N5 -0.588 0.759 -0.383 0.000 0.000 0.000 -0.8 -0.3 0.2 0.0
C6 0.620 0.356 -0.382 0.000 0.000 0.000 0.5 0.1 -0.2 0.0
C7 1.621 1.123 -1.119 0.000 0.000 0.000 1.4 0.3 -0.8 0.0
C8 2.928 0.847 -1.206 0.000 0.000 0.000 -10.6 -1.0 -6.6 0.0
C9 3.618 -0.304 -0.566 0.000 0.000 0.000 -78.0 -30.7 -48.4 0.0
F10 4.200 -1.078 -1.525 0.000 0.000 0.000 1.1 -7.0 -9.8 0.0
F11 4.533 0.122 0.178 -0.095 -0.033 -0.045 95.3 41.9 71.8 6.8
H12 -1.952 -1.336 -1.317 0.000 0.000 0.000 0.0 -0.1 0.2 0.0
H13 -2.533 -1.963 0.231 0.000 0.000 0.000 -0.4 -0.4 0.2 0.0
H14 -0.809 -1.994 -0.138 0.000 0.000 0.000 0.0 0.1 -0.1 0.0
H15 -1.997 -0.627 2.397 0.000 0.000 0.000 0.0 0.1 0.0 0.0
H16 -0.287 -0.700 1.977 0.000 0.000 0.000 -0.3 0.3 -0.2 0.0
H17 -1.059 0.866 2.261 0.000 0.000 0.000 0.0 0.2 0.0 0.0
H18 -3.174 0.831 -0.819 0.000 0.000 0.000 -0.1 -0.1 0.0 0.0
H19 -2.817 1.723 0.658 0.000 0.000 0.000 0.1 0.4 0.2 0.0
H20 -3.710 0.196 0.747 0.000 0.000 0.000 0.1 0.1 0.0 0.0
H21 0.939 -0.542 0.151 0.000 0.000 0.000 0.0 0.2 -0.3 0.0
H22 1.228 1.993 -1.628 0.000 0.000 0.000 -0.3 0.7 0.5 0.0
H23 3.583 1.488 -1.781 0.000 0.000 0.000 0.6 0.5 -0.2 0.0
H24 2.988 -0.947 0.042 0.000 0.000 0.000 -9.2 -4.9 -6.1 0.0

Sum of the work: 6.8 kcal/mol. Energy above the relaxed shape: 6.1 kcal/mol